Tautomers, calculated (isolated molecules, 298.15 K, ±0.4 to 0.8 kcal/mol)

tautomer A	tautomer B	ΔH (A to B) (kcal/mol)	ΔG (A to B) (kcal/mol)	B at equilibrium (%)
C#CCC(Cc1ccc(OC)cc1)C(=O)O	C#CCC(Cc1ccc(OC)cc1)=C(O)O	24.2	23.8	<1
C=C(C)C(C)C(=O)O	C=C(C)C(C)=C(O)O	21.0	21.0	<1
C=C(C)C(CB(O)O)C(=O)O	C=C(C)C(CB(O)O)=C(O)O	21.7	21.6	<1
C=C(C)CC(C(=O)O)c1ccc(C(F)(F)F)cc1	C=C(C)CC(=C(O)O)c1ccc(C(F)(F)F)cc1	20.9	20.8	<1
C=C(C)CC(OC(F)(F)F)C(=O)O	C=C(C)CC(OC(F)(F)F)=C(O)O	22.3	22.0	<1
C=CC(CC1CO1)C(=O)O	C=CC(CC1CO1)=C(O)O	14.6	15.5	<1
C=CC(Cc1ccc(Cl)cc1)C(=O)O	C=CC(Cc1ccc(Cl)cc1)=C(O)O	19.5	19.9	<1
C=CCC(C(=O)O)c1ccncc1	C=CCC(C(=O)O)=C1C=CNC=C1	12.3	12.9	<1
C=CCC(C(=O)O)c1ccncc1	C=CCC(=C(O)O)c1ccncc1	21.2	21.5	<1
C=CCC(CC(=C)C)C(=O)O	C=CCC(CC(=C)C)=C(O)O	22.3	22.7	<1
C=CCC(CC=O)C(=O)O	C=CCC(CC=O)=C(O)O	21.2	21.7	<1
C=CCC(CC=O)C(=O)O	C=CCC(C=CO)=C(O)O	27.8	28.1	<1
C=CCC(CC=O)C(=O)O	C=CCC(C=CO)C(=O)O	6.7	7.4	<1
C=CCC(CCc1ccccc1)C(=O)O	C=CCC(CCc1ccccc1)=C(O)O	22.9	23.2	<1
C=CCC(C[SiH3])C(=O)O	C=CCC(C[SiH3])=C(O)O	22.5	22.8	<1